Computed electron affinities of radicals (isolated molecules, 298.15 K, machine-learned potential, ±2 kJ/mol)

radical: anion, electron affinity (kJ/mol)
- CC[N]c1cccc(C(C)=O)c1: CC[N-]c1cccc(C(C)=O)c1, 190.4
- [CH2]C(=O)c1cccc(NCC)c1: [CH2-]C(=O)c1cccc(NCC)c1, 191.3
- C=CC=CN(C)[CH]C(C)=O: C=CC=CN(C)[CH-]C(C)=O, 164.9
- [CH2]C(=O)CN(C)C=CC=C: C=CC=CN(C)CC([CH2-])=O, 213.5